Calculated conformers (isolated molecules, atoms numbered as in the SMILES, hydrogens last, from a machine-learned potential, ±0.4 kJ/mol):

**Oc1nscc1C(F)(F)F**

| conformer | shape | energy above the lowest (kJ/mol) |
| --- | --- | --- |
| 1 | H11-O1-C2-N3 0°; C5-C6-C7-F8 0° | 0.0 |
| 2 | H11-O1-C2-N3 -180°; C5-C6-C7-F8 179° | 13.8 |

**COc1c(O)ccc(F)c1C**

| conformer | shape | energy above the lowest (kJ/mol) |
| --- | --- | --- |
| 1 | C1-O2-C3-C4 -103°; C3-C4-O5-H15 -6° | 0.0 |
| 2 | C1-O2-C3-C4 -1°; C3-C4-O5-H15 178° | 20.9 |